## Heats of reaction (computed, isolated molecules, 298.15 K, from a machine-learned potential, ±0.6 kcal/mol)

reaction: type; ΔH (kcal/mol); Gibbs energy of reaction (kcal/mol)
CCC(=O)OCCO + ClCl (chlorine) ⇌ CC(Cl)C(=O)OCCO + Cl (hydrogen chloride): chlorination of a saturated carbon; -26.7; -25.9
CCC(=O)OCCO + ClCl (chlorine) ⇌ O=C(CCCl)OCCO + Cl (hydrogen chloride): chlorination of a saturated carbon; -27.3; -26.2
CCC(=O)OCCO ⇌ C=COC(=O)CC + O (water): loss of water; 9.0; -2.6
CCC(=O)OCCO ⇌ CCC(=O)OCC=O + [H][H] (hydrogen): loss of hydrogen from the alcohol; 20.0; 11.1
CCC(=O)OCCO + O (water) ⇌ CCC(=O)O (propionic acid) + OCCO (ethylene glycol): hydrolysis of the C(=O)-O bond; 3.7; 1.9
CCC(=O)OCCO + C (methane) ⇌ CCC (propane) + O=COCCO: exchange of groups with methane; 10.4; 9.2
CCC(=O)OCCO + C (methane) ⇌ CCOC(=O)CC + CO (methanol): exchange of groups with methane; 5.8; 3.3
CCC(=O)OCCl + C (methane) ⇌ CC (ethane) + CC(=O)OCCl: exchange of groups with methane; 3.6; 2.2
CCC(=O)OCCl + O (water) ⇌ CCC(=O)OCO + Cl (hydrogen chloride): exchange of chlorine for hydroxyl; -3.3; -2.2
CCC(=O)OCCl + C (methane) ⇌ CCC (propane) + O=COCCl: exchange of groups with methane; 11.5; 10.1
CCC(=O)OCCl + ClCl (chlorine) ⇌ CCC(=O)OC(Cl)Cl + Cl (hydrogen chloride): chlorination of a saturated carbon; -26.3; -25.7
CCC(=O)OCCl + ClCl (chlorine) ⇌ CC(Cl)C(=O)OCCl + Cl (hydrogen chloride): chlorination of a saturated carbon; -26.6; -25.7
CCC(=O)OCCl + O (water) ⇌ CCC(=O)O (propionic acid) + OCCl: hydrolysis of the C(=O)-O bond; -0.1; -1.4
CCC(=O)OCF + O (water) ⇌ CCC(=O)O (propionic acid) + OCF: hydrolysis of the C(=O)-O bond; -0.1; -1.3
CCC(=O)OCF + C (methane) ⇌ CCC (propane) + O=COCF: exchange of groups with methane; 10.9; 9.7
CCC(=O)OCF + C (methane) ⇌ CC (ethane) + CC(=O)OCF: exchange of groups with methane; 2.9; 1.8
CCC(=O)OCF + ClCl (chlorine) ⇌ O=C(CCCl)OCF + Cl (hydrogen chloride): chlorination of a saturated carbon; -27.1; -26.7
CCC(=O)OCF + ClCl (chlorine) ⇌ CC(Cl)C(=O)OCF + Cl (hydrogen chloride): chlorination of a saturated carbon; -25.7; -24.9
CCC(=O)OCN + ClCl (chlorine) ⇌ CCC(=O)OC(N)Cl + Cl (hydrogen chloride): chlorination of a saturated carbon; -30.7; -30.1
CCC(=O)OCN + ClCl (chlorine) ⇌ CC(Cl)C(=O)OCN + Cl (hydrogen chloride): chlorination of a saturated carbon; -26.6; -25.9
CCC(=O)OCN + O (water) ⇌ CCC(=O)O (propionic acid) + NCO: hydrolysis of the C(=O)-O bond; 3.6; 2.4
CCC(=O)OCN + C (methane) ⇌ CCC (propane) + NCOC=O: exchange of groups with methane; 9.9; 8.6
CCC(=O)OCN + C (methane) ⇌ CC (ethane) + CC(=O)OCN: exchange of groups with methane; 2.8; 1.6
CCC(=O)OCNC(C)=O + ClCl (chlorine) ⇌ CCC(=O)OCNC(=O)CCl + Cl (hydrogen chloride): chlorination of a saturated carbon; -26.2; -25.0
CCC(=O)OCNC(C)=O + O (water) ⇌ CC(=O)O (acetic acid) + CCC(=O)OCN: hydrolysis of the C(=O)-N bond; 4.4; 2.7
CCC(=O)OCNC(C)=O + O (water) ⇌ CC(=O)NCO + CCC(=O)O (propionic acid): hydrolysis of the C(=O)-O bond; 2.5; 1.0
CCC(=O)OCNC(C)=O + ClCl (chlorine) ⇌ CCC(=O)OC(Cl)NC(C)=O + Cl (hydrogen chloride): chlorination of a saturated carbon; -26.4; -26.3
CCC(=O)OCNC(C)=O + C (methane) ⇌ CC(=O)NCOC=O + CCC (propane): exchange of groups with methane; 10.5; 9.1
CCC(=O)OCO + ClCl (chlorine) ⇌ CC(Cl)C(=O)OCO + Cl (hydrogen chloride): chlorination of a saturated carbon; -26.0; -25.2
CCC(=O)OCO ⇌ CCC(=O)OC=O + [H][H] (hydrogen): loss of hydrogen from the alcohol; 14.6; 5.0
CCC(=O)OCO + C (methane) ⇌ CCC (propane) + O=COCO: exchange of groups with methane; 10.6; 9.4
CCC(=O)OCO + C (methane) ⇌ CC (ethane) + CC(=O)OCO: exchange of groups with methane; 2.8; 1.6
CCC(=O)OCO + ClCl (chlorine) ⇌ CCC(=O)OC(O)Cl + Cl (hydrogen chloride): chlorination of a saturated carbon; -29.2; -28.5
CCC(=O)OCO + O (water) ⇌ CCC(=O)O (propionic acid) + OCO: hydrolysis of the C(=O)-O bond; 3.4; 2.1
CCC(=O)OCOC + ClCl (chlorine) ⇌ CCC(=O)OC(Cl)OC + Cl (hydrogen chloride): chlorination of a saturated carbon; -31.5; -31.1
CCC(=O)OCOC + O (water) ⇌ CCC(=O)O (propionic acid) + COCO: hydrolysis of the C(=O)-O bond; 0.9; -0.5
CCC(=O)OCOC + C (methane) ⇌ CCC (propane) + COCOC=O: exchange of groups with methane; 10.7; 9.2
CCC(=O)OCOC + ClCl (chlorine) ⇌ COCOC(=O)C(C)Cl + Cl (hydrogen chloride): chlorination of a saturated carbon; -26.2; -25.5
CCC(=O)OCOC(C)=O + C (methane) ⇌ CC(=O)OCOC=O + CCC (propane): exchange of groups with methane; 10.6; 9.2
CCC(=O)OCOC(C)=O + O (water) ⇌ CC(=O)OCO + CCC(=O)O (propionic acid): hydrolysis of the C(=O)-O bond; -1.7; -2.8
CCC(=O)OCOC(C)=O + ClCl (chlorine) ⇌ CC(=O)OCOC(=O)CCCl + Cl (hydrogen chloride): chlorination of a saturated carbon; -27.1; -25.8
CCC(=O)OCOC(C)=O + ClCl (chlorine) ⇌ CC(=O)OCOC(=O)C(C)Cl + Cl (hydrogen chloride): chlorination of a saturated carbon; -26.2; -24.9
CCC(=O)OCOC(C)=O + O (water) ⇌ CC(=O)O (acetic acid) + CCC(=O)OCO: hydrolysis of the C(=O)-O bond; -1.7; -2.6